## Conformers (computed, gas phase, atoms numbered as in the SMILES, hydrogens last, ±0.4 kJ/mol)

### C#CCC(O)(O)CC#C

{"conformer": "1", "shape": "C2-C3-C4-O5 -53°; C3-C4-O5-H13 56°; C3-C4-O6-H14 176°; C3-C4-C7-C8 -170°", "relative_energy_kj_per_mol": 0.00}
{"conformer": "2", "shape": "C2-C3-C4-O5 66°; C3-C4-O5-H13 -167°; C3-C4-O6-H14 175°; C3-C4-C7-C8 -179°", "relative_energy_kj_per_mol": 3.85}
{"conformer": "3", "shape": "C2-C3-C4-O5 -178°; C3-C4-O5-H13 -178°; C3-C4-O6-H14 -55°; C3-C4-C7-C8 60°", "relative_energy_kj_per_mol": 6.60}
{"conformer": "4", "shape": "C2-C3-C4-O5 64°; C3-C4-O5-H13 178°; C3-C4-O6-H14 -59°; C3-C4-C7-C8 -57°", "relative_energy_kj_per_mol": 9.69}
{"conformer": "5", "shape": "C2-C3-C4-O5 171°; C3-C4-O5-H13 66°; C3-C4-O6-H14 154°; C3-C4-C7-C8 -94°", "relative_energy_kj_per_mol": 20.54}

### C[C@@H](CC(F)(F)F)OC(=O)CCN

{"conformer": "1", "shape": "C1-C2-C3-C4 -66°; C2-C3-C4-F5 -169°; C1-C2-O8-C9 155°; C2-O8-C9-O10 0°; O8-C9-C11-C12 -178°", "relative_energy_kj_per_mol": 0.00}
{"conformer": "2", "shape": "C1-C2-C3-C4 -166°; C2-C3-C4-F5 178°; C1-C2-O8-C9 86°; C2-O8-C9-O10 -2°; O8-C9-C11-C12 176°", "relative_energy_kj_per_mol": 2.23}
{"conformer": "3", "shape": "C1-C2-C3-C4 -62°; C2-C3-C4-F5 -168°; C1-C2-O8-C9 157°; C2-O8-C9-O10 1°; O8-C9-C11-C12 174°", "relative_energy_kj_per_mol": 3.53}
{"conformer": "4", "shape": "C1-C2-C3-C4 -170°; C2-C3-C4-F5 -66°; C1-C2-O8-C9 82°; C2-O8-C9-O10 3°; O8-C9-C11-C12 56°", "relative_energy_kj_per_mol": 4.62}
{"conformer": "5", "shape": "C1-C2-C3-C4 -169°; C2-C3-C4-F5 -65°; C1-C2-O8-C9 84°; C2-O8-C9-O10 -2°; O8-C9-C11-C12 -180°", "relative_energy_kj_per_mol": 6.07}

### CS(=O)(=O)[C@@H]1CC[C@@H]2C[C@@H](NS(=O)(=O)c3cnnnc3)CC[C@@H]21

{"conformer": "1", "shape": "C1-S2-C5-C6 -71°; C9-C10-N11-S12 -88°; C10-N11-S12-O13 156°; N11-S12-C15-C16 -82°; C7 on C8 axial; N11 on C10 equatorial; C5 on C23 equatorial", "relative_energy_kj_per_mol": 0.00}
{"conformer": "2", "shape": "C1-S2-C5-C6 -72°; C9-C10-N11-S12 -74°; C10-N11-S12-O13 -153°; N11-S12-C15-C16 -126°; C7 on C8 axial; N11 on C10 equatorial; C5 on C23 equatorial", "relative_energy_kj_per_mol": 0.54}
{"conformer": "3", "shape": "C1-S2-C5-C6 -72°; C9-C10-N11-S12 -166°; C10-N11-S12-O13 17°; N11-S12-C15-C16 -59°; C7 on C8 axial; N11 on C10 equatorial; C5 on C23 equatorial", "relative_energy_kj_per_mol": 2.70}
{"conformer": "4", "shape": "C1-S2-C5-C6 177°; C9-C10-N11-S12 -88°; C10-N11-S12-O13 159°; N11-S12-C15-C16 -75°; C7 on C8 axial; N11 on C10 equatorial; C5 on C23 equatorial", "relative_energy_kj_per_mol": 4.32}
{"conformer": "5", "shape": "C1-S2-C5-C6 177°; C9-C10-N11-S12 -149°; C10-N11-S12-O13 -158°; N11-S12-C15-C16 -101°; C7 on C8 axial; N11 on C10 equatorial; C5 on C23 equatorial", "relative_energy_kj_per_mol": 4.41}

### OCCc1ccsn1

{"conformer": "1", "shape": "H9-O1-C2-C3 -64°; O1-C2-C3-C4 66°; C2-C3-C4-C5 165°; hydrogen bond O1-H···N8 2.12 Å", "relative_energy_kj_per_mol": 0.00}
{"conformer": "2", "shape": "H9-O1-C2-C3 68°; O1-C2-C3-C4 -63°; C2-C3-C4-C5 97°", "relative_energy_kj_per_mol": 8.11}
{"conformer": "3", "shape": "H9-O1-C2-C3 173°; O1-C2-C3-C4 -67°; C2-C3-C4-C5 78°", "relative_energy_kj_per_mol": 9.74}
{"conformer": "4", "shape": "H9-O1-C2-C3 -67°; O1-C2-C3-C4 -179°; C2-C3-C4-C5 98°", "relative_energy_kj_per_mol": 11.82}
{"conformer": "5", "shape": "H9-O1-C2-C3 74°; O1-C2-C3-C4 69°; C2-C3-C4-C5 -61°", "relative_energy_kj_per_mol": 12.81}

### CC(C)c1ccc(N)nn1

{"conformer": "1", "shape": "C1-C2-C4-C5 -117°; C6-C7-N8-H20 33°", "relative_energy_kj_per_mol": 0.00}
{"conformer": "2", "shape": "C1-C2-C4-C5 64°; C6-C7-N8-H20 33°", "relative_energy_kj_per_mol": 0.19}

### O=C(O)[C@@H]1CCCCc2cc3nn[nH]c3nc21

{"conformer": "1", "shape": "O1-C2-O3-H18 1°; O1-C2-C4-C5 129°", "relative_energy_kj_per_mol": 0.00}
{"conformer": "2", "shape": "O1-C2-O3-H18 -1°; O1-C2-C4-C5 -27°", "relative_energy_kj_per_mol": 1.05}
{"conformer": "3", "shape": "O1-C2-O3-H18 -176°; O1-C2-C4-C5 -68°; hydrogen bond O3-H···N16 1.71 Å", "relative_energy_kj_per_mol": 3.52}
{"conformer": "4", "shape": "O1-C2-O3-H18 -1°; O1-C2-C4-C5 -13°", "relative_energy_kj_per_mol": 10.78}
{"conformer": "5", "shape": "O1-C2-O3-H18 -178°; O1-C2-C4-C5 -1°", "relative_energy_kj_per_mol": 13.86}